Calculated proton affinities (gas phase, 298.15 K, machine-learned potential, ±3 kJ/mol)

**CN(C(=O)Nc1c[nH]cn1)c1nsnc1NC1CCCCCC1**

ion formed: atom | proton affinity (kJ/mol)
CN(C(=O)Nc1c[nH]c[nH+]1)c1nsnc1NC1CCCCCC1: N | 987.3
CN(C(=[OH+])Nc1c[nH]cn1)c1nsnc1NC1CCCCCC1: O | 970.9
CN(C(=O)Nc1c[nH]cn1)c1nsnc1[NH2+]C1CCCCCC1: N | 968.8
CN(C(=O)Nc1c[nH]cn1)c1ns[nH+]c1NC1CCCCCC1: N | 941.5
CN(C(=O)Nc1c[nH]cn1)c1[nH+]snc1NC1CCCCCC1: N | 929.5

**CNC[Si](C)(C)C(NC)(OC)c1noc(F)n1**

CNC(OC)(c1noc(F)n1)[Si](C)(C)C[NH2+]C: N | 1018.6
CNC[Si](C)(C)C([NH2+]C)(OC)c1noc(F)n1: N | 999.6

**Cc1cccc(C(=O)OCS(C)(=O)=O)c1**

Cc1cccc(C(=[OH+])OCS(C)(=O)=O)c1: O | 856.3
Cc1cccc(C(=O)OCS(C)(=O)=[OH+])c1: O | 844.5

**CNCOc1ccsn1**

C[NH2+]COc1ccsn1: N | 936.0
CNCOc1ccs[nH+]1: N | 913.5